# Computed tautomers (isolated molecules, 298.15 K, ±0.02 eV)

tautomer A: tautomer B | ΔH (A to B) (eV) | ΔG (A to B) (eV) | B at equilibrium (%)
- C=C(O)C=CC(C=O)C(C)(C)C: CC(=O)C=CC(C=O)C(C)(C)C | -0.461 | -0.482 | >99
- C=C(O)C=CC(=CO)C(C)(C)C: CC(=O)C=CC(C=O)C(C)(C)C | -0.709 | -0.747 | >99
- C=C(O)CC=C(C=O)C(C)(C)C: CC(=O)C=CC(C=O)C(C)(C)C | -0.419 | -0.491 | >99
- CC(=O)CC=C(C=O)C(C)(C)C: CC(=O)C=CC(C=O)C(C)(C)C | -0.015 | -0.040 | 82